# Computed tautomers (isolated molecules, 298.15 K, machine-learned potential, ±0.5 kcal/mol)

| tautomer A | tautomer B | ΔH (A to B) (kcal/mol) | ΔG (A to B) (kcal/mol) |
| --- | --- | --- | --- |
| CC(C)(C)c1cc(S)ccn1 | CC(C)(C)C1=NC=CC(=S)C1 | 23.2 | 23.2 |
| CC(C)(C)c1cc(S)ccn1 | CC(C)(C)c1cc(=S)cc[nH]1 | 6.6 | 7.0 |
| CSc1cc(Cc2ccccc2)[nH]n1 | CSc1cc(Cc2ccccc2)n[nH]1 | 0.6 | 0.4 |